Conformers (computed, isolated molecules, atoms numbered as in the SMILES, hydrogens last, ±0.4 kJ/mol):

C=C[C@H]1C[C@@]2(S(=O)(=O)COc3cc(F)n[nH]3)CCC[C@H]2CCN1:

| conformer | shape | relative energy (kJ/mol) |
| --- | --- | --- |
| 1 | C1-C2-C3-C4 -120°; C4-C5-S6-O7 -63°; C5-S6-C9-O10 51°; S6-C9-O10-C11 92°; C9-O10-C11-C12 136°; hydrogen bond N16-H···O8 1.94 Å | 0.00 |
| 2 | C1-C2-C3-C4 -133°; C4-C5-S6-O7 62°; C5-S6-C9-O10 -62°; S6-C9-O10-C11 -97°; C9-O10-C11-C12 -128°; hydrogen bond N16-H···O8 1.96 Å | 1.61 |
| 3 | C1-C2-C3-C4 -137°; C4-C5-S6-O7 32°; C5-S6-C9-O10 -70°; S6-C9-O10-C11 -97°; C9-O10-C11-C12 -125°; hydrogen bond N16-H···O8 1.97 Å | 1.87 |
| 4 | C1-C2-C3-C4 4°; C4-C5-S6-O7 35°; C5-S6-C9-O10 -63°; S6-C9-O10-C11 -97°; C9-O10-C11-C12 -131°; hydrogen bond N16-H···O8 1.96 Å | 2.77 |
| 5 | C1-C2-C3-C4 0°; C4-C5-S6-O7 153°; C5-S6-C9-O10 52°; S6-C9-O10-C11 95°; C9-O10-C11-C12 133°; hydrogen bond N16-H···O7 1.95 Å | 3.31 |

C=C[C@H]1C[C@]2(S(=O)(=O)N[C@H]3C[C@H](O)SS3)CSN[C@H]2N1:

| conformer | shape | relative energy (kJ/mol) |
| --- | --- | --- |
| 1 | C1-C2-C3-C4 119°; C4-C5-S6-O7 22°; C5-S6-N9-C10 108°; S6-N9-C10-C11 87°; C11-C12-O13-H32 -178° | 0.00 |
| 2 | C1-C2-C3-C4 -129°; C4-C5-S6-O7 -7°; C5-S6-N9-C10 165°; S6-N9-C10-C11 74°; C11-C12-O13-H32 -178°; hydrogen bond N9-H···N20 2.20 Å | 5.11 |
| 3 | C1-C2-C3-C4 118°; C4-C5-S6-O7 12°; C5-S6-N9-C10 -104°; S6-N9-C10-C11 164°; C11-C12-O13-H32 -161°; hydrogen bond N18-H···O8 1.98 Å | 5.24 |
| 4 | C1-C2-C3-C4 116°; C4-C5-S6-O7 166°; C5-S6-N9-C10 109°; S6-N9-C10-C11 84°; C11-C12-O13-H32 -166°; hydrogen bond N18-H···O7 2.13 Å | 9.31 |
| 5 | C1-C2-C3-C4 -114°; C4-C5-S6-O7 33°; C5-S6-N9-C10 112°; S6-N9-C10-C11 82°; C11-C12-O13-H32 -165°; hydrogen bond N18-H···O8 2.14 Å | 15.69 |

C=C[C@H]1C[C@]2(S(=O)(=O)N[C@H]3C[C@H](O)SS3)CSN[C@@H]2N1:

| conformer | shape | relative energy (kJ/mol) |
| --- | --- | --- |
| 1 | C1-C2-C3-C4 7°; C4-C5-S6-O7 -68°; C5-S6-N9-C10 -100°; S6-N9-C10-C11 137°; C11-C12-O13-H32 -164° | 0.00 |
| 2 | C1-C2-C3-C4 127°; C4-C5-S6-O7 -77°; C5-S6-N9-C10 96°; S6-N9-C10-C11 93°; C11-C12-O13-H32 -165° | 6.05 |
| 3 | C1-C2-C3-C4 -129°; C4-C5-S6-O7 -53°; C5-S6-N9-C10 -110°; S6-N9-C10-C11 161°; C11-C12-O13-H32 -162° | 14.32 |
| 4 | C1-C2-C3-C4 -129°; C4-C5-S6-O7 -54°; C5-S6-N9-C10 102°; S6-N9-C10-C11 99°; C11-C12-O13-H32 -165° | 16.54 |
| 5 | C1-C2-C3-C4 -130°; C4-C5-S6-O7 53°; C5-S6-N9-C10 107°; S6-N9-C10-C11 84°; C11-C12-O13-H32 -166° | 17.09 |

C=C[C@H]1C[C@]2(S(=O)(=O)N[C@H]3C[C@@H](O)SS3)CSN[C@H]2N1:

| conformer | shape | relative energy (kJ/mol) |
| --- | --- | --- |
| 1 | C1-C2-C3-C4 118°; C4-C5-S6-O7 13°; C5-S6-N9-C10 -106°; S6-N9-C10-C11 167°; C11-C12-O13-H32 163°; hydrogen bond N9-H···O13 2.20 Å; hydrogen bond N18-H···O8 1.98 Å | 0.00 |
| 2 | C1-C2-C3-C4 -115°; C4-C5-S6-O7 23°; C5-S6-N9-C10 79°; S6-N9-C10-C11 152°; C11-C12-O13-H32 168°; hydrogen bond N9-H···O13 2.17 Å; hydrogen bond N18-H···O8 2.04 Å | 2.74 |
| 3 | C1-C2-C3-C4 23°; C4-C5-S6-O7 169°; C5-S6-N9-C10 79°; S6-N9-C10-C11 144°; C11-C12-O13-H32 168°; hydrogen bond N9-H···O13 2.20 Å; hydrogen bond N18-H···O7 2.17 Å; hydrogen bond N20-H···O8 2.28 Å | 2.97 |
| 4 | C1-C2-C3-C4 -128°; C4-C5-S6-O7 30°; C5-S6-N9-C10 -156°; S6-N9-C10-C11 78°; C11-C12-O13-H32 39°; hydrogen bond O13-H···N20 1.96 Å | 3.08 |
| 5 | C1-C2-C3-C4 10°; C4-C5-S6-O7 53°; C5-S6-N9-C10 92°; S6-N9-C10-C11 83°; C11-C12-O13-H32 53°; hydrogen bond N20-H···O7 2.15 Å | 11.97 |